Computed electron affinities of radicals (isolated molecules, 298.15 K, machine-learned potential, ±0.5 kcal/mol)

{"radical": "NCC1=Cc2ccccc2[N]1", "anion": "NCc1cc2ccccc2[n-]1", "electron_affinity_kcal_per_mol": 58.8}
{"radical": "COC1(C([NH])=O)CCC(N)(F)CC(OC(F)(F)F)O1", "anion": "COC1(C([NH-])=O)CCC(N)(F)CC(OC(F)(F)F)O1", "electron_affinity_kcal_per_mol": 78.7}
{"radical": "[C]#Cc1cnsn1", "anion": "[C-]#Cc1cnsn1", "electron_affinity_kcal_per_mol": 85.7}